**Calculated bond dissociation enthalpies of CCc1nc2ccc(N)cc2[nH]1 (isolated molecules, 298.15 K, machine-learned potential, ±2 kJ/mol)**

bond: radicals formed; bond dissociation enthalpy (kJ/mol)
C-C: [CH3] (methyl radical) + [CH2]c1nc2ccc(N)cc2[nH]1; 320
C-C: [CH2]C (ethyl radical) + Nc1ccc2n[c][nH]c2c1; 452
C-N: CCc1nc2cc[c]cc2[nH]1 + [NH2] (amino radical); 430
C-H: [CH2]Cc1nc2ccc(N)cc2[nH]1 + [H] (hydrogen atom); 423
C-H: C[CH]c1nc2ccc(N)cc2[nH]1 + [H] (hydrogen atom); 359
C-H: CCc1nc2[c]cc(N)cc2[nH]1 + [H] (hydrogen atom); 476
C-H: CCc1nc2c[c]c(N)cc2[nH]1 + [H] (hydrogen atom); 475
N-H: CCc1nc2ccc([NH])cc2[nH]1 + [H] (hydrogen atom); 367
C-H: CCc1nc2ccc(N)[c]c2[nH]1 + [H] (hydrogen atom); 477
N-H: CCC1=Nc2ccc(N)cc2[N]1 + [H] (hydrogen atom); 375